Distorted molecules: calculated positions (Å) and forces (eV/Å, ±0.009); atoms in the order of the SMILES, hydrogens last

O=C=C(CC(F)F)c1ccc([N+](=O)[O-])cc1

Energy above the relaxed shape: 3.02 eV

Positions:
O1 0.12 -1.16 3.67
C2 0.32 -0.57 2.83
C3 0.52 0.29 1.66
C4 1.12 1.56 1.82
C5 0.00 2.67 1.76
F6 0.64 3.83 1.83
F7 -0.84 2.54 2.75
C8 0.22 -0.38 0.33
C9 -0.49 -1.63 0.17
C10 -0.73 -2.10 -1.09
C11 -0.55 -1.37 -2.14
N12 -0.97 -1.90 -3.56
O13 -0.65 -1.19 -4.44
O14 -1.40 -3.00 -3.54
C15 0.06 -0.16 -2.02
C16 0.49 0.29 -0.92
H17 1.88 1.82 1.09
H18 1.61 1.63 2.81
H19 -0.56 2.60 0.84
H20 -0.67 -2.20 1.10
H21 -1.27 -3.09 -1.13
H22 0.21 0.39 -3.00
H23 0.88 1.33 -0.80

Forces:
O1 -3.14 -9.42 13.31
C2 3.74 12.16 -16.83
C3 -1.81 -7.06 0.96
C4 0.24 3.33 1.41
C5 2.26 -2.20 -1.42
F6 0.31 1.88 0.21
F7 -1.19 0.03 1.78
C8 -0.91 -0.41 0.12
C9 2.16 1.87 2.98
C10 -2.96 -5.05 2.93
C11 -0.15 0.94 -4.19
N12 2.10 1.09 5.38
O13 -0.01 1.26 -3.16
O14 -1.38 -2.05 -1.14
C15 -1.01 -0.10 -8.44
C16 1.94 3.78 7.76
H17 -0.03 -0.19 -0.12
H18 -0.38 0.27 -0.63
H19 -0.20 0.16 -0.49
H20 -0.16 0.18 -1.08
H21 0.79 1.15 -0.28
H22 -0.16 -0.55 1.50
H23 -0.05 -1.07 -0.55

C[N+](C)([O-])CCS(C)(=O)=O

Energy above the relaxed shape: 5.48 eV

Positions:
C1 -1.72 1.59 0.51
N2 -1.08 0.37 0.59
C3 -1.99 -0.58 0.98
O4 0.08 0.39 1.40
C5 -0.53 0.15 -1.00
C6 0.48 -1.08 -0.80
S7 2.12 -0.67 -1.17
C8 2.75 -0.20 0.40
O9 2.61 -1.79 -1.44
O10 2.11 0.64 -1.98
H11 -2.62 1.65 -0.22
H12 -2.12 1.99 1.46
H13 -0.88 2.58 0.26
H14 -2.48 -0.35 1.86
H15 -2.98 -0.51 0.19
H16 -1.58 -1.67 0.93
H17 -1.42 -0.02 -1.53
H18 -0.08 1.15 -1.14
H19 0.25 -1.73 -1.68
H20 0.41 -1.70 0.19
H21 2.85 -0.97 1.19
H22 3.77 0.22 0.13
H23 2.06 0.66 0.94

Forces:
C1 -0.67 7.67 -0.58
N2 4.93 0.70 -2.57
C3 -3.84 -5.18 -3.49
O4 -1.72 0.01 -0.24
C5 1.00 -1.03 4.65
C6 -3.02 0.41 -1.10
S7 -8.85 23.02 5.66
C8 0.14 3.14 2.00
O9 9.96 -19.49 -6.67
O10 0.37 -4.72 1.77
H11 1.79 -0.42 0.85
H12 0.27 -0.90 -0.15
H13 -2.35 -3.37 0.36
H14 -0.29 0.38 2.31
H15 2.73 -0.51 1.79
H16 -0.78 2.30 0.29
H17 -0.61 -0.40 -0.95
H18 0.16 -0.88 -0.34
H19 0.12 0.03 0.77
H20 0.08 1.62 -1.95
H21 -0.14 0.08 -1.16
H22 -1.03 -0.39 0.58
H23 1.74 -2.09 -1.83

C=CC/C=C\O[C@H](C=C)COC

Energy above the relaxed shape: 1.54 eV

Positions:
C1 -1.50 -2.29 -2.31
C2 -1.65 -1.08 -2.65
C3 -0.72 0.04 -2.44
C4 0.65 -0.42 -1.95
C5 1.10 -0.33 -0.81
O6 0.43 0.26 0.18
C7 1.02 0.17 1.50
C8 0.72 -1.19 2.08
C9 -0.16 -2.11 1.57
C10 0.44 1.34 2.33
O11 0.91 2.53 2.02
C12 0.25 3.20 1.05
H13 -0.62 -2.74 -1.96
H14 -2.29 -3.10 -2.50
H15 -2.71 -0.78 -2.93
H16 -0.62 0.65 -3.36
H17 -1.14 0.78 -1.74
H18 1.32 -0.90 -2.81
H19 2.08 -0.65 -0.54
H20 2.08 0.28 1.43
H21 1.20 -1.40 2.99
H22 -0.61 -1.88 0.59
H23 -0.25 -3.03 2.04
H24 0.69 1.04 3.40
H25 -0.63 1.22 2.29
H26 0.65 4.23 1.05
H27 -0.88 3.26 1.20
H28 0.47 2.70 0.07

Forces:
C1 -1.13 -6.25 0.09
C2 -3.31 4.48 -0.92
C3 1.29 1.07 0.42
C4 -1.92 -1.27 -9.86
C5 2.74 0.56 5.84
O6 -0.42 0.83 1.51
C7 -1.63 -0.57 -0.58
C8 -1.73 -0.54 -1.13
C9 1.61 3.24 -1.11
C10 0.10 -4.26 1.78
O11 1.62 1.65 1.41
C12 -1.19 1.00 -2.37
H13 1.11 -0.01 0.46
H14 0.96 1.65 0.41
H15 1.52 -0.25 -0.05
H16 0.13 -0.56 0.20
H17 0.00 -0.53 0.00
H18 -1.37 0.96 2.15
H19 0.79 -0.41 0.17
H20 1.02 0.28 -0.20
H21 0.60 -0.31 1.08
H22 0.07 -0.47 0.91
H23 -0.42 -1.39 0.60
H24 -0.04 0.69 -0.92
H25 -0.86 0.30 -0.23
H26 -0.25 -0.43 -0.16
H27 1.25 -0.23 -0.04
H28 -0.53 0.76 0.55

CC#CCl

Energy above the relaxed shape: 0.87 eV

Positions:
C1 -0.16 -0.24 0.94
C2 0.00 0.15 -0.39
C3 0.00 0.61 -1.51
Cl4 -0.01 1.22 -3.03
H5 -0.95 -0.86 1.19
H6 0.79 -1.13 1.08
H7 0.17 0.40 1.69

Forces:
C1 4.66 -4.43 0.67
C2 -0.63 1.18 -1.53
C3 0.06 0.04 -0.23
Cl4 0.07 -0.07 0.01
H5 -1.77 -0.40 0.27
H6 -2.32 2.15 -0.25
H7 -0.06 1.54 1.06